## Bond lengths and angles of COC/N=C/CN(C)C (computed, isolated molecules, atoms numbered as in the SMILES, hydrogens last)

{"bond": "C1-O2", "length_angstrom": 1.409}
{"bond": "O2-C3", "length_angstrom": 1.408}
{"bond": "C3-N4", "length_angstrom": 1.432}
{"bond": "N4=C5", "length_angstrom": 1.269}
{"bond": "C5-C6", "length_angstrom": 1.497}
{"bond": "C6-N7", "length_angstrom": 1.454}
{"bond": "N7-C8", "length_angstrom": 1.451}
{"bond": "N7-C9", "length_angstrom": 1.453}

{"angle": "C1-O2-C3", "value_degrees": 111.0}
{"angle": "O2-C3-N4", "value_degrees": 113.8}
{"angle": "C3-N4-C5", "value_degrees": 119.1}
{"angle": "N4-C5-C6", "value_degrees": 120.5}
{"angle": "C5-C6-N7", "value_degrees": 111.4}
{"angle": "C6-N7-C8", "value_degrees": 110.2}
{"angle": "C6-N7-C9", "value_degrees": 110.5}
{"angle": "C8-N7-C9", "value_degrees": 110.0}